Bond dissociation enthalpies (computed, gas phase, 298.15 K, ±0.03 eV)

c1ccc(-c2coc(C3CC3)n2)cc1:

{"bond": "C-H", "radicals_formed": "c1ccc(-c2coc([C]3CC3)n2)cc1 + hydrogen atom ([H])", "bond_dissociation_enthalpy_ev": 4.353}
{"bond": "C-H", "radicals_formed": "[CH]1CC1c1nc(-c2ccccc2)co1 + hydrogen atom ([H])", "bond_dissociation_enthalpy_ev": 4.743}
{"bond": "C-H", "radicals_formed": "[c]1ccccc1-c1coc(C2CC2)n1 + hydrogen atom ([H])", "bond_dissociation_enthalpy_ev": 4.870}
{"bond": "C-H", "radicals_formed": "[c]1cccc(-c2coc(C3CC3)n2)c1 + hydrogen atom ([H])", "bond_dissociation_enthalpy_ev": 4.882}
{"bond": "C-H", "radicals_formed": "[c]1ccc(-c2coc(C3CC3)n2)cc1 + hydrogen atom ([H])", "bond_dissociation_enthalpy_ev": 4.899}
{"bond": "C-H", "radicals_formed": "[c]1oc(C2CC2)nc1-c1ccccc1 + hydrogen atom ([H])", "bond_dissociation_enthalpy_ev": 5.244}
{"bond": "C-C", "radicals_formed": "[c]1nc(-c2ccccc2)co1 + [CH]1CC1", "bond_dissociation_enthalpy_ev": 5.338}
{"bond": "C-C", "radicals_formed": "phenyl radical ([c]1ccccc1) + [c]1coc(C2CC2)n1", "bond_dissociation_enthalpy_ev": 5.459}

CC(=O)Oc1ccc2nc(O)[nH]c2c1:

{"bond": "C-O", "radicals_formed": "acetyl radical (C[C]=O) + [O]c1ccc2nc(O)[nH]c2c1", "bond_dissociation_enthalpy_ev": 3.125}
{"bond": "O-H", "radicals_formed": "CC(=O)Oc1ccc2nc([O])[nH]c2c1 + hydrogen atom ([H])", "bond_dissociation_enthalpy_ev": 3.493}
{"bond": "C-C", "radicals_formed": "methyl radical ([CH3]) + O=[C]Oc1ccc2nc(O)[nH]c2c1", "bond_dissociation_enthalpy_ev": 4.033}
{"bond": "N-H", "radicals_formed": "CC(=O)Oc1ccc2c(c1)[N]C(O)=N2 + hydrogen atom ([H])", "bond_dissociation_enthalpy_ev": 4.048}
{"bond": "C-H", "radicals_formed": "[CH2]C(=O)Oc1ccc2nc(O)[nH]c2c1 + hydrogen atom ([H])", "bond_dissociation_enthalpy_ev": 4.269}
{"bond": "C-O", "radicals_formed": "CC([O])=O + Oc1nc2cc[c]cc2[nH]1", "bond_dissociation_enthalpy_ev": 4.334}
{"bond": "C-H", "radicals_formed": "CC(=O)Oc1[c]c2[nH]c(O)nc2cc1 + hydrogen atom ([H])", "bond_dissociation_enthalpy_ev": 4.944}
{"bond": "C-H", "radicals_formed": "CC(=O)Oc1c[c]c2nc(O)[nH]c2c1 + hydrogen atom ([H])", "bond_dissociation_enthalpy_ev": 4.980}
{"bond": "C-H", "radicals_formed": "CC(=O)Oc1[c]cc2nc(O)[nH]c2c1 + hydrogen atom ([H])", "bond_dissociation_enthalpy_ev": 4.987}
{"bond": "C-O", "radicals_formed": "CC(=O)Oc1ccc2n[c][nH]c2c1 + hydroxyl radical ([OH])", "bond_dissociation_enthalpy_ev": 5.237}